Geometry, calculated (gas phase, Å, at the energy minimum)

43
C12H27NO2Si
H -4.3945 -2.3723 -0.5050
H -2.9546 -3.2649 -1.0040
O -2.6692 -0.2259 1.5558
C 3.3002 1.0515 -1.6622
H 3.9708 2.9115 0.9587
C 3.6417 -1.0722 0.5190
H -0.8417 -1.2136 1.6839
H -2.9989 -1.2645 -2.2561
H -2.4192 1.5264 -0.2576
H 4.6589 -1.2873 0.1889
C -3.2496 -1.4852 1.8109
H 0.1836 1.9537 -1.8270
H 1.2596 0.8220 1.7669
C -2.7700 -1.1369 -1.1965
H 3.5828 -1.2904 1.5863
C -3.2959 -2.3761 -0.4715
H -2.9163 -3.4079 1.2651
C -0.8283 0.1282 0.0099
H 4.3145 0.8924 -2.0309
H -0.8119 -0.6254 -1.9638
H -0.9893 2.2188 0.4382
H 1.0957 2.0122 0.4777
C -1.2619 -0.9227 -1.0171
H -3.3234 -0.2601 -0.8666
H -0.8658 0.5090 2.1335
C 1.3828 0.9747 0.6880
Si 3.1732 0.6975 0.1653
H 3.0223 2.0837 -1.8826
H 4.1795 1.6863 2.2104
H 2.9634 -1.7497 0.0001
H 2.6288 0.3968 -2.2188
H 5.3017 1.7629 0.8551
N -2.7887 -2.4819 0.8877
C -1.2524 -0.2351 1.4343
O 0.6058 0.0510 -0.0693
C 4.2537 1.8730 1.1380
H -3.0032 -1.8299 2.8209
C -0.8966 2.0334 -1.7054
H -4.3271 -1.2923 1.7505
H -1.1790 3.0773 -1.8363
H -0.7867 -1.8618 -0.7285
C -1.3325 1.5295 -0.3366
H -1.3625 1.4643 -2.5089

Structure: CC[C@]1(OC[Si](C)(C)C)CCCNCOC1

41
C12H21N5O2S
H -2.3581 1.6049 0.1606
H 0.9352 -1.0578 0.0318
H -1.7901 -1.4614 0.7901
S 1.5466 2.7567 2.5243
H -0.9643 -1.4765 -4.4907
C -0.7168 0.2769 0.2737
O 3.3004 -1.6250 3.2419
H 1.0915 0.4279 -0.8752
H -0.9727 -2.5846 -0.9432
C -1.4474 1.6234 -1.7916
C -1.8587 0.9069 -0.5105
H -0.0019 -0.1256 -5.0905
H 0.8989 -1.6387 -2.1600
N 4.4264 0.0415 4.3001
H -0.4002 -1.1671 1.8270
H -2.5689 0.1166 -0.7560
H 5.0599 -0.6017 4.7349
H -1.2858 -2.5136 -2.5287
H -3.0546 0.3713 1.9300
H -2.2104 2.3671 -2.0272
N -0.1575 -0.1478 -3.0127
H -2.2634 0.1120 -3.0738
C -1.2452 -0.6888 1.3345
H 4.4689 1.0248 4.4940
C 0.9025 1.3410 1.7522
C 3.4511 -0.4506 3.5040
C -1.3394 0.7051 -2.9975
H -2.4752 -0.8094 3.0968
N 1.5478 0.2579 2.0852
N -1.1558 -1.9407 -1.7037
H -0.5120 2.1682 -1.6505
N 2.7037 1.8650 3.3006
H -1.6463 0.7319 2.9262
H -1.2789 1.3169 -3.8993
C -0.0827 -0.8509 -4.2824
C 0.3854 -0.3527 -0.5911
C -2.1589 -0.0569 2.3765
H 0.8040 -1.4829 -4.3012
C 0.0069 -1.0610 -1.8929
C 2.5404 0.6111 2.9487
O -0.1246 1.4667 0.9456

Structure: CC[C@]1(Oc2nc(C(N)=O)ns2)CCCN(C)[C@H](N)C1

30
C9H17O3P
C 1.9914 1.6822 -2.0554
C 0.8852 -1.1611 1.1423
C -0.9474 1.7423 -0.9749
H -0.4907 2.5162 -0.3756
H 1.5667 2.6848 -1.9619
H -1.7594 -2.3385 0.2198
H 1.9110 1.3602 -3.0969
H 0.9405 1.2799 2.7669
O 1.3346 0.7728 -1.1929
C -0.0207 0.6824 -1.4941
H 0.9537 -3.1555 3.6158
C -2.1825 -0.4983 -0.8477
H 1.2004 1.7803 1.0844
H -0.2216 2.3636 1.9951
O 0.7076 -2.9186 2.7126
H 0.5566 -1.9640 0.4883
H -1.0707 -2.2727 -1.4059
H -2.7991 -2.5448 -1.1829
C 0.4466 1.5208 1.8254
P -0.5264 0.0437 1.3511
H -3.0357 -0.2444 -0.2148
H 1.7368 -0.6471 0.7045
C 1.2506 -1.7035 2.4845
C -1.9368 -2.0003 -0.8011
H 3.0376 1.7001 -1.7645
H -2.4494 -0.2039 -1.8665
C -0.9887 0.3336 -0.4060
H -0.2238 0.2654 -2.4780
O 1.9178 -1.1329 3.3113
H -1.7842 2.0573 -1.5827

Structure: CC[C@]1([P@](C)CC(=O)O)C[C@H]1OC

30
C9H17O3P
C 2.4436 -0.7034 0.9516
H 1.8850 0.7863 -3.0610
C -1.3408 -2.4761 0.8406
H 3.7668 -0.1218 2.1294
H -1.7160 0.3561 1.6327
C -0.8276 0.8781 1.2744
P 1.0545 0.9580 -0.8121
H -0.8008 -1.3361 -1.4595
H 0.0057 0.5234 1.8842
O 1.8431 -1.2760 1.8269
H -1.7139 0.9156 -2.1060
H -0.1220 2.9221 1.1016
C 2.0184 -0.6072 -0.4769
H 1.4208 -1.4822 -0.7273
H -2.7296 0.9072 -0.5893
H -0.8908 -3.1844 0.1381
C -1.3118 -0.7483 -0.7000
C -0.9998 2.3810 1.4535
H -0.5463 -2.0111 1.4266
C 0.8886 0.7150 -2.6256
C -0.5998 0.4816 -0.1756
C -1.8194 0.5926 -1.0813
O 3.5942 -0.0410 1.1828
H 2.9028 -0.5595 -1.1110
O -2.1076 -1.5046 0.1464
H -1.1524 2.6302 2.5028
H -1.8623 2.7410 0.8923
H -2.0238 -3.0099 1.4945
H 0.4537 -0.2449 -2.9061
H 0.2873 1.5183 -3.0468

Structure: CC[C@]1([P@](C)CC(=O)O)C[C@@H]1OC

30
C9H17O3P
C -1.8715 -0.4651 -2.0283
C 2.7195 -1.1772 -0.6540
P -0.4426 -1.5177 0.1808
H -2.5910 -1.8257 1.1692
C -1.2418 -1.7111 -1.4988
H -0.5269 2.4813 2.5528
O -2.9303 -0.0062 -1.6779
H 2.3010 -2.1746 -0.5296
C 1.6640 -0.1841 -1.1239
H 3.1318 -0.8728 0.3085
C 0.8791 0.9323 1.0067
H 1.8845 1.3472 0.9979
O 0.4044 0.6497 2.2820
C 0.5355 0.0139 -0.1213
O -1.1020 0.1445 -2.9590
H 3.5376 -1.2390 -1.3702
C -0.0773 1.4031 -0.0518
H -2.0186 -2.4623 -1.3640
C 0.2099 1.8322 3.0324
H -0.1492 1.5344 4.0128
H 2.1323 0.7892 -1.2947
H -2.4291 -0.1283 0.7141
H 1.1473 2.3839 3.1436
H -0.4985 -2.0908 -2.1956
H -1.1155 1.4811 0.2379
H -1.5840 -0.7539 2.1559
H 1.2530 -0.4886 -2.0877
H 0.2591 2.1364 -0.7725
C -1.9038 -0.9793 1.1428
H -1.5769 0.9476 -3.2082

Structure: CC[C@]1([P@@](C)CC(=O)O)C[C@H]1OC